**Calculated bonds broken and formed (gas phase, 298.15 K, bond dissociation enthalpies in kJ/mol, ±2 kJ/mol)**

NC(=O)NF + water, O → NC(=O)O + NF
Broken: C-N in NC(=O)NF 317, O-H in water, O 496
Formed: C-O in NC(=O)O 457, N-H in NF 379
ΔH = 813 - 836 = -23 kJ/mol

COC(=O)CCCCCC(C)(C)C + hydrogen chloride, Cl → CC(C)(C)CCCl + CCCC(=O)OC
Broken: C-C in COC(=O)CCCCCC(C)(C)C 371, Cl-H in hydrogen chloride, Cl 431
Formed: C-Cl in CC(C)(C)CCCl 352, C-H in CCCC(=O)OC 426
ΔH = 802 - 778 = 24 kJ/mol